Conformers, computed (gas phase, atoms numbered as in the SMILES, hydrogens last, ±0.4 kJ/mol)

O/C(=C\Oc1ccccc1)Cc1ccco1:

conformer	shape	ΔE (kJ/mol)
1	H17-O1-C2-C3 1°; C2-C3-O4-C5 134°; C3-O4-C5-C6 -17°; O1-C2-C11-C12 -173°; C2-C11-C12-C13 -106°	0.0
2	H17-O1-C2-C3 1°; C2-C3-O4-C5 132°; C3-O4-C5-C6 -17°; O1-C2-C11-C12 179°; C2-C11-C12-C13 99°	1.2
3	H17-O1-C2-C3 -2°; C2-C3-O4-C5 -130°; C3-O4-C5-C6 19°; O1-C2-C11-C12 69°; C2-C11-C12-C13 -3°	3.6
4	H17-O1-C2-C3 0°; C2-C3-O4-C5 135°; C3-O4-C5-C6 160°; O1-C2-C11-C12 66°; C2-C11-C12-C13 -9°	4.6

CC(=O)NCOC(=S)CS(C)(=O)=O:

conformer	shape	ΔE (kJ/mol)
1	C1-C2-N4-C5 -166°; C2-N4-C5-O6 68°; N4-C5-O6-C7 68°; C5-O6-C7-S8 12°; O6-C7-C9-S10 69°	0.0
2	C1-C2-N4-C5 177°; C2-N4-C5-O6 -85°; N4-C5-O6-C7 -75°; C5-O6-C7-S8 4°; O6-C7-C9-S10 66°	15.0
3	C1-C2-N4-C5 171°; C2-N4-C5-O6 -83°; N4-C5-O6-C7 -172°; C5-O6-C7-S8 -5°; O6-C7-C9-S10 -88°	16.6
4	C1-C2-N4-C5 -170°; C2-N4-C5-O6 83°; N4-C5-O6-C7 177°; C5-O6-C7-S8 4°; O6-C7-C9-S10 62°	27.7

O/N=C/[C@@H]1CCN[C@H]1Cl:

conformer	shape	ΔE (kJ/mol)
1	H10-O1-N2-C3 -179°; N2-C3-C4-C5 109°	0.0
2	H10-O1-N2-C3 179°; N2-C3-C4-C5 -5°	7.1
3	H10-O1-N2-C3 179°; N2-C3-C4-C5 -118°	8.9
4	H10-O1-N2-C3 179°; N2-C3-C4-C5 -3°	10.2

18
O/N=C/[C@@H]1CCN[C@H]1Cl conformer 1, 0.0 kJ/mol
O 2.0303 -1.4491 2.1126
N 1.5640 -0.6678 1.0461
C 0.5371 -0.0015 1.3929
C -0.1724 0.8918 0.4217
C -1.5287 0.2826 0.0359
C -1.1251 -0.7634 -0.9973
N -0.0131 -0.1200 -1.6987
C 0.5307 0.9404 -0.9320
Cl 0.1780 2.5807 -1.6970
H 2.8007 -1.8796 1.7357
H 0.1405 -0.0942 2.4024
H -0.2758 1.8818 0.8612
H -2.1469 1.0519 -0.4242
H -2.0648 -0.1435 0.8815
H -1.9364 -1.0004 -1.6832
H -0.8066 -1.6855 -0.5026
H 0.6770 -0.7405 -2.0841
H 1.6113 0.9162 -0.8709

18
O/N=C/[C@@H]1CCN[C@H]1Cl conformer 2, 7.1 kJ/mol
O 1.3495 3.3539 -0.5515
N 1.1728 2.0658 -0.0272
C -0.0187 1.6639 -0.2225
C -0.4325 0.3136 0.2516
C 0.6491 -0.5690 0.8630
C -0.0122 -1.9423 0.7902
N -0.8106 -1.9098 -0.4430
C -0.9774 -0.5649 -0.8839
Cl -2.7182 -0.1402 -1.2121
H 2.2636 3.5448 -0.3314
H -0.7431 2.2958 -0.7316
H -1.2467 0.4345 0.9718
H 0.9154 -0.2639 1.8723
H 1.5479 -0.5375 0.2472
H 0.7019 -2.7621 0.7576
H -0.6651 -2.1008 1.6506
H -0.4826 -2.5269 -1.1655
H -0.4930 -0.3550 -1.8356

18
O/N=C/[C@@H]1CCN[C@H]1Cl conformer 3, 8.9 kJ/mol
O -1.7823 2.5089 2.2003
N -1.6904 1.7510 1.0265
C -0.6168 1.0674 1.0167
C -0.3274 0.1717 -0.1332
C -0.2131 -1.3109 0.2318
C 0.5456 -1.8627 -0.9707
N 1.4645 -0.7864 -1.3567
C 1.0368 0.4506 -0.7825
Cl 0.8786 1.7756 -2.0108
H -2.6075 2.9828 2.0767
H 0.0828 1.1251 1.8499
H -1.1035 0.3068 -0.8862
H -1.1859 -1.7718 0.3898
H 0.3806 -1.4296 1.1413
H 1.0974 -2.7748 -0.7547
H -0.1448 -2.0734 -1.7894
H 2.4327 -0.9892 -1.1780
H 1.7525 0.8588 -0.0707

18
O/N=C/[C@@H]1CCN[C@H]1Cl conformer 4, 10.2 kJ/mol
O 0.2681 -3.5659 0.3099
N 0.2253 -2.2948 -0.2812
C -0.5300 -1.5187 0.3863
C -0.7364 -0.0986 -0.0261
C 0.0584 0.3937 -1.2533
C 0.8223 1.6218 -0.7455
N 0.0012 2.0778 0.3784
C -0.3205 0.8719 1.0898
Cl -1.6180 1.1398 2.2880
H 0.8470 -4.0511 -0.2816
H -1.0356 -1.8816 1.2793
H -1.8044 0.0545 -0.1861
H 0.7263 -0.3730 -1.6334
H -0.6296 0.6738 -2.0465
H 0.9115 2.4083 -1.4908
H 1.8306 1.3293 -0.4292
H 0.4724 2.7493 0.9697
H 0.5115 0.4634 1.6723

O/N=C\[C@@H]1CCN[C@@H]1Cl:

conformer	shape	ΔE (kJ/mol)
1	H10-O1-N2-C3 179°; N2-C3-C4-C5 -163°	0.0
2	H10-O1-N2-C3 180°; N2-C3-C4-C5 -162°	13.7
3	H10-O1-N2-C3 -179°; N2-C3-C4-C5 -117°	14.6
4	H10-O1-N2-C3 176°; N2-C3-C4-C5 37°	22.0
5	H10-O1-N2-C3 -178°; N2-C3-C4-C5 -77°	22.9

18
O/N=C\[C@@H]1CCN[C@@H]1Cl conformer 1, 0.0 kJ/mol
O -1.8950 0.4581 -2.2551
N -2.1348 1.3742 -1.2168
C -1.4389 1.0887 -0.1867
C -0.5118 -0.0746 -0.0545
C -0.1149 -0.4191 1.3884
C 1.3020 -1.0153 1.2749
N 1.6007 -0.9493 -0.1615
C 0.8443 0.0881 -0.7308
Cl 1.5183 1.7801 -0.3215
H -2.4851 0.7746 -2.9423
H -1.5692 1.7773 0.6379
H -0.9721 -0.9372 -0.5383
H -0.8197 -1.1121 1.8406
H -0.0951 0.4855 1.9940
H 1.3479 -2.0493 1.6094
H 2.0111 -0.4294 1.8626
H 2.5828 -0.9191 -0.3874
H 0.8294 0.0787 -1.8131

18
O/N=C\[C@@H]1CCN[C@@H]1Cl conformer 2, 13.7 kJ/mol
O 2.3522 0.7207 1.5582
N 1.2294 1.3567 2.1173
C 0.1933 1.1599 1.4001
C 0.1563 0.4002 0.1162
C -1.0689 0.6514 -0.7584
C -0.9795 -0.4888 -1.7675
N -0.4203 -1.5788 -0.9725
C 0.1494 -1.1265 0.2322
Cl -0.8714 -1.6273 1.6982
H 3.0434 0.9466 2.1837
H -0.7094 1.6085 1.7934
H 1.0600 0.6423 -0.4501
H -1.9748 0.5570 -0.1589
H -1.0592 1.6305 -1.2309
H -1.9507 -0.7583 -2.1791
H -0.3186 -0.2129 -2.5946
H 0.0507 -2.3262 -1.4466
H 1.1180 -1.5550 0.4594

18
O/N=C\[C@@H]1CCN[C@@H]1Cl conformer 3, 14.6 kJ/mol
O 0.7249 -0.1522 2.9567
N 1.7232 0.4822 2.1954
C 1.3972 0.5871 0.9661
C 0.1473 0.0904 0.3245
C 0.3780 -0.9876 -0.7404
C -0.9779 -1.0424 -1.4358
N -1.4261 0.3439 -1.3669
C -0.6916 1.1094 -0.4496
Cl 0.4101 2.3387 -1.3158
H 1.1113 -0.1407 3.8344
H 2.1454 1.0719 0.3538
H -0.5115 -0.3140 1.0931
H 0.6721 -1.9406 -0.3088
H 1.1507 -0.6587 -1.4355
H -1.6552 -1.7130 -0.8987
H -0.9024 -1.3829 -2.4674
H -2.3989 0.5549 -1.4832
H -1.2968 1.7535 0.1781

18
O/N=C\[C@@H]1CCN[C@@H]1Cl conformer 4, 22.0 kJ/mol
O -1.9453 0.5363 -1.1347
N -1.3253 -0.2373 -2.1207
C -0.2512 -0.7970 -1.7180
C 0.4172 -0.7827 -0.3730
C -0.4923 -0.7955 0.8842
C -0.1067 0.4734 1.6338
N 1.3056 0.6033 1.2732
C 1.3987 0.3883 -0.1213
Cl 0.9665 1.8921 -1.1000
H -2.6808 0.9195 -1.6175
H 0.2190 -1.3773 -2.5025
H 1.0385 -1.6786 -0.3505
H -0.2411 -1.6663 1.4863
H -1.5464 -0.8291 0.6381
H -0.7003 1.3229 1.2832
H -0.2121 0.3798 2.7118
H 1.7425 1.4634 1.5706
H 2.4134 0.1848 -0.4430

O/N=C\[C@@H]1CCN[C@H]1Cl:

conformer	shape	ΔE (kJ/mol)
1	H10-O1-N2-C3 178°; N2-C3-C4-C5 -167°	0.0
2	H10-O1-N2-C3 180°; N2-C3-C4-C5 68°	12.4
3	H10-O1-N2-C3 178°; N2-C3-C4-C5 -174°	14.1
4	H10-O1-N2-C3 15°; N2-C3-C4-C5 56°; hydrogen bond O1-H···N7 1.86 Å	17.5
5	H10-O1-N2-C3 180°; N2-C3-C4-C5 65°	19.8

18
O/N=C\[C@@H]1CCN[C@H]1Cl conformer 1, 0.0 kJ/mol
O 0.8707 -0.9769 -2.6864
N 1.6535 -1.3946 -1.5976
C 1.3553 -0.7378 -0.5452
C 0.3261 0.3506 -0.4531
C 0.4405 1.1547 0.8533
C -0.5699 0.5021 1.8201
N -1.1194 -0.6154 1.0457
C -1.0550 -0.2845 -0.3201
Cl -2.3241 0.9790 -0.8245
H 1.2128 -1.5179 -3.4014
H 1.9143 -1.0357 0.3329
H 0.3806 0.9696 -1.3438
H 1.4557 1.1315 1.2443
H 0.1755 2.1928 0.6733
H -1.3431 1.2194 2.1021
H -0.1019 0.1244 2.7267
H -2.0223 -0.9412 1.3545
H -1.2493 -1.1200 -0.9809

18
O/N=C\[C@@H]1CCN[C@H]1Cl conformer 2, 12.4 kJ/mol
O -1.6727 -0.1004 -1.6328
N -1.1751 -1.3957 -1.8324
C -0.1718 -1.6316 -1.0789
C 0.4606 -0.7275 -0.0629
C -0.4161 -0.4306 1.1727
C 0.0710 0.9484 1.5948
N 0.2338 1.5877 0.2946
C 0.8584 0.6744 -0.5797
Cl 2.7190 0.8054 -0.5344
H -2.4023 -0.0642 -2.2552
H 0.2279 -2.6284 -1.2131
H 1.3729 -1.2154 0.2714
H -0.2910 -1.1853 1.9455
H -1.4630 -0.3769 0.8843
H 1.0125 0.8775 2.1521
H -0.6544 1.4917 2.1957
H 0.6508 2.5053 0.3001
H 0.6394 0.8655 -1.6218

18
O/N=C\[C@@H]1CCN[C@H]1Cl conformer 3, 14.1 kJ/mol
O -2.2374 0.5121 -1.7485
N -1.6315 -0.7493 -1.8316
C -0.5034 -0.7479 -1.2340
C 0.1288 0.4304 -0.5505
C 1.5438 0.1007 -0.0761
C 1.2934 -0.7083 1.1957
N 0.0808 -0.0990 1.7330
C -0.5839 0.6999 0.7800
Cl -0.4290 2.5027 1.1623
H -3.0416 0.3895 -2.2577
H 0.0065 -1.7039 -1.2632
H 0.0718 1.2965 -1.2047
H 2.1220 -0.4494 -0.8156
H 2.0687 1.0231 0.1640
H 2.1206 -0.6320 1.8994
H 1.1440 -1.7671 0.9615
H -0.4977 -0.6496 2.3398
H -1.6561 0.5518 0.7460

18
O/N=C\[C@@H]1CCN[C@H]1Cl conformer 4, 17.5 kJ/mol
O -2.4242 -0.0452 -0.0432
N -2.1478 -1.3092 0.4392
C -0.9220 -1.6543 0.5787
C 0.3502 -0.8730 0.3463
C 0.4197 0.4540 1.1561
C 0.5684 1.5596 0.1037
N 0.0260 0.9160 -1.0986
C 0.5221 -0.4161 -1.1101
Cl 2.2973 -0.4986 -1.5683
H -1.6238 0.3563 -0.4408
H -0.8206 -2.6651 0.9541
H 1.1750 -1.5287 0.6068
H 1.2575 0.4466 1.8474
H -0.4949 0.5882 1.7284
H 1.6156 1.8360 -0.0325
H -0.0085 2.4501 0.3401
H 0.1842 1.4203 -1.9598
H 0.0258 -1.0368 -1.8476

COP(=O)(OC)O[C@@H](C)CCC(=O)O:

conformer	shape	ΔE (kJ/mol)
1	C1-O2-P3-O4 35°; O2-P3-O5-C6 -56°; O2-P3-O7-C8 -55°; P3-O7-C8-C9 -174°; O7-C8-C10-C11 -59°; hydrogen bond O14-H···O4 1.77 Å	0.0
2	C1-O2-P3-O4 52°; O2-P3-O5-C6 163°; O2-P3-O7-C8 55°; P3-O7-C8-C9 113°; O7-C8-C10-C11 62°	0.0
3	C1-O2-P3-O4 177°; O2-P3-O5-C6 -87°; O2-P3-O7-C8 176°; P3-O7-C8-C9 114°; O7-C8-C10-C11 63°	5.3
4	C1-O2-P3-O4 -54°; O2-P3-O5-C6 -50°; O2-P3-O7-C8 -166°; P3-O7-C8-C9 90°; O7-C8-C10-C11 -51°	5.7
5	C1-O2-P3-O4 -51°; O2-P3-O5-C6 81°; O2-P3-O7-C8 -165°; P3-O7-C8-C9 -60°; O7-C8-C10-C11 42°	7.8